Calculated vibrations (isolated molecules, harmonic):

**C=C(C)/C=C(/C)[SiH3], C6H12Si**

Vibrational wavenumbers, cm⁻¹: 43, 98, 163, 191, 210, 248, 256, 321, 349, 415, 509, 557, 630, 676, 701, 718, 860, 903, 922, 948, 975, 982, 988, 1034, 1044, 1059, 1067, 1136, 1351, 1360, 1414, 1415, 1452, 1486, 1494, 1496, 1511, 1627, 1673, 2246, 2250, 2250, 3021, 3043, 3083, 3100, 3109, 3112, 3130, 3148, 3239
Zero-point energy: 412.8 kJ/mol
Entropy at 298.15 K (vibrations below 60 cm^-1 counted as 60): 393.7 J/(mol K)
Rotational constants (GHz): 3.208, 1.429, 1.012

**C=C(C)/C=C(\C)[SiH3], C6H12Si**

Vibrational wavenumbers, cm⁻¹: 61, 105, 141, 157, 184, 200, 263, 313, 334, 403, 501, 530, 661, 667, 696, 767, 871, 901, 923, 944, 952, 970, 975, 1020, 1029, 1057, 1071, 1162, 1285, 1378, 1412, 1414, 1447, 1488, 1494, 1498, 1502, 1653, 1685, 2234, 2239, 2254, 3023, 3032, 3082, 3094, 3114, 3117, 3130, 3148, 3239
Zero-point energy: 411.6 kJ/mol
Entropy at 298.15 K (vibrations below 60 cm^-1 counted as 60): 399.4 J/(mol K)
Rotational constants (GHz): 3.994, 1.121, 0.947

**CSC[C@H](CO)c1ccc([N+](=O)[O-])cc1, C10H13NO3S**

Vibrational wavenumbers, cm⁻¹: 26, 44, 55, 60, 88, 109, 156, 164, 186, 198, 228, 284, 312, 339, 348, 417, 449, 467, 522, 532, 541, 640, 680, 707, 724, 760, 788, 827, 851, 855, 872, 888, 893, 976, 985, 987, 997, 1034, 1070, 1088, 1106, 1122, 1135, 1188, 1200, 1218, 1259, 1286, 1301, 1336, 1348, 1360, 1370, 1387, 1399, 1443, 1451, 1463, 1477, 1496, 1509, 1534, 1586, 1648, 1655, 2994, 3040, 3046, 3058, 3096, 3100, 3137, 3149, 3188, 3188, 3235, 3235, 3729
Zero-point energy: 583.9 kJ/mol
Entropy at 298.15 K (vibrations below 60 cm^-1 counted as 60): 522.0 J/(mol K)
Rotational constants (GHz): 1.436, 0.205, 0.202

**C[S@](=O)/C=C/c1ccco1, C7H8O2S**

Vibrational wavenumbers, cm⁻¹: 58, 79, 101, 140, 198, 229, 280, 339, 369, 429, 486, 604, 667, 689, 732, 752, 792, 804, 835, 884, 899, 949, 950, 975, 987, 1033, 1103, 1118, 1179, 1188, 1259, 1297, 1306, 1329, 1426, 1453, 1472, 1522, 1596, 1683, 3044, 3152, 3160, 3172, 3191, 3260, 3270, 3292
Zero-point energy: 357.3 kJ/mol
Entropy at 298.15 K (vibrations below 60 cm^-1 counted as 60): 413.6 J/(mol K)
Rotational constants (GHz): 3.696, 0.501, 0.462